Calculated positions (Å), relaxed positions (Å), forces (eV/Å, ±0.009) and work on the way back, half of force times distance (eV), distorted molecules. Atoms in the order of the SMILES, hydrogens last

O=C(O)N(Cl)CCO

atom x y z x0 y0 z0 Fx Fy Fz work
O1 0.937 1.649 -0.095 0.942 1.678 -0.206 8.674 3.014 0.632 0.030
C2 -0.122 1.465 -0.469 -0.231 1.465 -0.447 -5.430 -6.200 4.299 0.343
O3 -0.988 2.125 -1.037 -0.975 2.230 -1.254 1.807 7.400 -6.095 1.062
N4 -0.730 0.412 0.187 -0.921 0.440 0.117 -8.159 6.097 -6.857 1.105
Cl5 -2.420 -0.112 -0.447 -2.415 -0.033 -0.528 1.170 0.749 0.061 0.030
C6 -0.385 -0.484 0.952 -0.244 -0.547 0.960 9.722 -7.894 8.185 0.967
C7 0.502 -1.529 0.205 0.561 -1.570 0.183 1.335 -1.610 -1.468 0.089
O8 1.831 -1.003 -0.445 1.806 -1.080 -0.267 -2.930 4.536 0.771 -0.069
H9 -0.125 2.889 -1.487 -0.381 2.918 -1.573 -4.171 -2.381 1.414 0.439
H10 -1.050 -1.046 1.635 -1.023 -1.034 1.542 -0.192 0.940 -0.576 0.030
H11 0.546 -0.027 1.726 0.405 0.007 1.637 -2.558 -0.749 -1.574 0.238
H12 0.956 -2.347 0.903 0.763 -2.420 0.837 -1.347 1.226 -1.336 0.129
H13 -0.196 -1.929 -0.687 -0.042 -1.934 -0.657 1.772 0.417 1.902 0.164
H14 1.736 0.213 -0.523 1.751 -0.121 -0.344 0.305 -5.543 0.643 0.986

Sum of the work: 5.540 eV. Energy above the relaxed shape: 6.084 eV

CP(C)CC(=O)CC(C)(C)C

atom x y z x0 y0 z0 Fx Fy Fz work
C1 -1.767 0.494 -3.831 -1.776 0.462 -3.790 -0.837 -1.508 1.190 0.052
P2 -1.597 0.400 -1.951 -1.597 0.389 -1.964 -0.501 0.066 -0.967 0.006
C3 -1.891 2.161 -1.577 -1.889 2.152 -1.559 0.499 -0.027 0.845 0.008
C4 0.233 0.359 -1.888 0.262 0.373 -1.883 0.872 1.548 0.164 0.024
C5 0.709 0.444 -0.461 0.706 0.452 -0.444 -0.351 0.866 1.195 0.014
O6 0.980 1.528 0.055 0.982 1.522 0.059 -0.096 -1.021 -0.659 0.002
C7 0.710 -0.868 0.322 0.736 -0.867 0.296 2.047 0.235 -1.210 0.042
C8 0.835 -0.841 1.836 0.836 -0.838 1.825 0.302 0.821 -0.164 0.002
C9 2.192 -0.229 2.320 2.182 -0.276 2.277 0.053 -2.130 -1.049 0.072
C10 -0.315 0.007 2.387 -0.307 -0.016 2.419 0.273 -1.437 2.375 0.056
C11 0.708 -2.283 2.281 0.713 -2.282 2.313 -0.398 0.568 2.573 0.040
H12 -2.834 0.631 -4.063 -2.824 0.623 -4.037 0.403 0.152 0.019 0.002
H13 -1.487 -0.498 -4.231 -1.470 -0.487 -4.227 0.043 0.609 0.035 0.004
H14 -1.165 1.282 -4.216 -1.180 1.266 -4.224 0.446 0.572 -0.474 -0.006
H15 -2.935 2.370 -1.670 -2.950 2.371 -1.670 -0.747 0.080 -0.083 0.006
H16 -1.348 2.835 -2.220 -1.314 2.818 -2.203 0.294 0.156 -0.286 0.001
H17 -1.606 2.380 -0.536 -1.608 2.340 -0.523 -0.053 -0.118 -0.336 0.000
H18 0.558 -0.563 -2.307 0.588 -0.564 -2.337 0.237 -0.825 -0.523 0.012
H19 0.687 1.224 -2.439 0.670 1.221 -2.436 -0.440 -0.726 0.312 0.005
H20 -0.147 -1.434 -0.005 -0.162 -1.417 -0.003 -0.465 -0.291 -0.040 0.001
H21 1.612 -1.403 -0.118 1.579 -1.432 -0.119 -0.872 0.289 0.428 0.010
H22 2.258 -0.320 3.411 2.249 -0.300 3.366 -0.002 0.377 -0.271 0.010
H23 2.299 0.765 1.922 2.313 0.750 1.944 0.094 0.440 0.276 0.000
H24 3.016 -0.875 1.878 3.003 -0.878 1.881 -0.737 0.778 0.554 0.004
H25 -0.211 1.036 2.130 -0.213 1.035 2.156 0.056 0.657 -0.125 -0.002
H26 -1.272 -0.381 2.048 -1.272 -0.380 2.060 -0.178 0.036 -0.073 0.000
H27 -0.289 -0.119 3.539 -0.302 -0.100 3.507 -0.204 0.443 -1.722 0.033
H28 1.476 -2.930 1.922 1.492 -2.910 1.878 0.597 -0.351 -0.514 0.013
H29 0.785 -2.306 3.422 0.812 -2.324 3.398 -0.156 -0.085 -1.353 0.015
H30 -0.265 -2.680 2.023 -0.255 -2.705 2.044 -0.182 -0.180 -0.117 0.000

Sum of the work: 0.427 eV. Energy above the relaxed shape: 0.439 eV